Computed vibrations of CC(C)/C=C/c1cccc(CN)c1, C12H17N (isolated molecules, harmonic):

Harmonic vibrations (cm^-1): 16, 30, 68, 79, 98, 136, 218, 228, 246, 256, 263, 299, 323, 379, 398, 409, 468, 509, 537, 610, 640, 711, 756, 803, 858, 865, 880, 906, 909, 924, 931, 965, 973, 982, 989, 994, 1016, 1099, 1105, 1135, 1154, 1167, 1181, 1188, 1205, 1263, 1292, 1320, 1332, 1346, 1347, 1370, 1387, 1394, 1400, 1418, 1479, 1494, 1496, 1498, 1508, 1516, 1522, 1629, 1653, 1666, 1706, 3028, 3029, 3036, 3052, 3099, 3100, 3105, 3117, 3119, 3126, 3135, 3166, 3168, 3176, 3198, 3488, 3571
Zero-point energy: 692 kJ/mol
Entropy at 298.15 K (vibrations below 60 cm^-1 counted as 60): 491.1 J/(mol K)
Rotational constants (GHz): 1.398, 0.343, 0.297